Proton affinities of O=CC1CCCC(O)O1 (computed, gas phase, 298.15 K, ±0.5 kcal/mol)

{"ion_formed": "O=CC1CCCC(O)[OH+]1", "atom": "O", "proton_affinity_kcal_per_mol": 198.4}
{"ion_formed": "OC1CCCC(C=[OH+])O1", "atom": "O", "proton_affinity_kcal_per_mol": 198.3}